**Computed enthalpies of isomers (isolated molecules, 298.15 K)**

**C8H14N4O (±0.01 eV)**

isomer	ΔH relative to the lowest isomer listed (eV)
CN(C)[C@H]1CCC[C@@H]1C(=O)N=[N+]=[N-]	0.000
CN(C)[C@H]1CCC[C@H]1C(=O)N=[N+]=[N-]	0.018

**C8H14O3Si (±0.02 eV)**

isomer	ΔH relative to the lowest isomer listed (eV)
COC(=O)CC(=C=O)[Si](C)(C)C	0.000
COC(=O)C(=C=O)C[Si](C)(C)C	0.096
C=C[C@H](CC(C)=O)OC(=O)C[SiH3]	1.197